Conformers, computed (gas phase, atoms numbered as in the SMILES, hydrogens last, ±0.4 kJ/mol)

COc1nccc2c(C)oc(NN)c12

conformer	shape	ΔE (kJ/mol)
1	C1-O2-C3-N4 0°; O10-C11-N12-N13 44°; C11-N12-N13-H24 32°	0.0
2	C1-O2-C3-N4 -2°; O10-C11-N12-N13 -136°; C11-N12-N13-H24 36°	4.5
3	C1-O2-C3-N4 0°; O10-C11-N12-N13 -162°; C11-N12-N13-H24 82°	16.6

CC[C@@H]1CC[C@@H](C)[C@@H](C)C1

conformer	shape	ΔE (kJ/mol)
1	C1-C2-C3-C4 -174°; C2 on C3 axial; C7 on C6 axial; C9 on C8 equatorial	0.0
2	C1-C2-C3-C4 -63°; C2 on C3 axial; C7 on C6 axial; C9 on C8 equatorial	0.0
3	C1-C2-C3-C4 -59°	14.7
4	C1-C2-C3-C4 -165°	15.3
5	C1-C2-C3-C4 68°; C2 on C3 axial; C7 on C6 axial; C9 on C8 equatorial	15.8